**Computed conformers (isolated molecules, atoms numbered as in the SMILES, hydrogens last, ±0.4 kJ/mol)**

O=C(NC1CCCCC1)[C@]12CCCC[C@@H]1CCC2

conformer	shape	relative energy (kJ/mol)
1	O1-C2-N3-C4 5°; C2-N3-C4-C5 78°; O1-C2-C10-C11 132°	0.00
2	O1-C2-N3-C4 1°; C2-N3-C4-C5 -82°; O1-C2-C10-C11 38°	3.43
3	O1-C2-N3-C4 8°; C2-N3-C4-C5 -162°; O1-C2-C10-C11 130°	6.10
4	O1-C2-N3-C4 5°; C2-N3-C4-C5 -74°; O1-C2-C10-C11 137°	6.11
5	O1-C2-N3-C4 -4°; C2-N3-C4-C5 -75°; O1-C2-C10-C11 -140°	6.81

CO/C(CC(=O)O)=N\CC(F)(F)F

conformer	shape	relative energy (kJ/mol)
1	C1-O2-C3-C4 0°; O2-C3-C4-C5 -180°; C3-C4-C5-O6 180°; C4-C5-O7-H19 0°; C3-N8-C9-C10 180°; hydrogen bond O7-H···N8 1.72 Å	0.00
2	C1-O2-C3-C4 1°; O2-C3-C4-C5 -175°; C3-C4-C5-O6 173°; C4-C5-O7-H19 3°; C3-N8-C9-C10 -101°; hydrogen bond O7-H···N8 1.70 Å	2.22
3	C1-O2-C3-C4 -1°; O2-C3-C4-C5 -78°; C3-C4-C5-O6 15°; C4-C5-O7-H19 -180°; C3-N8-C9-C10 -175°	5.67
4	C1-O2-C3-C4 2°; O2-C3-C4-C5 -81°; C3-C4-C5-O6 17°; C4-C5-O7-H19 -180°; C3-N8-C9-C10 176°	5.82

FCCO/C=C/C(F)F

conformer	shape	relative energy (kJ/mol)
1	F1-C2-C3-O4 -71°; C2-C3-O4-C5 178°; C3-O4-C5-C6 -1°; C5-C6-C7-F8 -8°	0.00
2	F1-C2-C3-O4 -71°; C2-C3-O4-C5 82°; C3-O4-C5-C6 -175°; C5-C6-C7-F8 -124°	2.48
3	F1-C2-C3-O4 -75°; C2-C3-O4-C5 93°; C3-O4-C5-C6 -9°; C5-C6-C7-F8 -121°	3.00
4	F1-C2-C3-O4 -72°; C2-C3-O4-C5 167°; C3-O4-C5-C6 169°; C5-C6-C7-F8 -122°	5.80
5	F1-C2-C3-O4 178°; C2-C3-O4-C5 83°; C3-O4-C5-C6 1°; C5-C6-C7-F8 124°	7.45

FCCO/C=C\C(F)F

conformer	shape	relative energy (kJ/mol)
1	F1-C2-C3-O4 -71°; C2-C3-O4-C5 83°; C3-O4-C5-C6 -175°; C5-C6-C7-F8 121°	0.00
2	F1-C2-C3-O4 71°; C2-C3-O4-C5 179°; C3-O4-C5-C6 170°; C5-C6-C7-F8 117°	2.80
3	F1-C2-C3-O4 67°; C2-C3-O4-C5 77°; C3-O4-C5-C6 -159°; C5-C6-C7-F8 130°	3.72